**Calculated bonds broken and formed (gas phase, 298.15 K, bond dissociation enthalpies in kJ/mol, ±2 kJ/mol)**

Nc1cccc(OCS)c1 + O (water) -> Nc1cccc(OCO)c1 + S (hydrogen sulfide)
Broken: C-S in Nc1cccc(OCS)c1 301.5, O-H in O (water) 496.4
Formed: C-O in Nc1cccc(OCO)c1 409.9, S-H in S (hydrogen sulfide) 380.5
ΔH = 797.9 - 790.4 = 7.5 kJ/mol

Nc1cccc(OC[N+](=O)[O-])c1 + F (hydrogen fluoride) -> O=[N+]([O-])COc1cccc(F)c1 + N (ammonia)
Broken: C-N in Nc1cccc(OC[N+](=O)[O-])c1 439.6, F-H in F (hydrogen fluoride) 570.3
Formed: C-F in O=[N+]([O-])COc1cccc(F)c1 528.9, N-H in N (ammonia) 448.6
ΔH = 1009.9 - 977.5 = 32.4 kJ/mol